Conformers of C=C(/C=C\[N+](=O)[O-])c1ccc(N)cc1 (calculated, gas phase, atoms numbered as in the SMILES, hydrogens last, ±0.1 kcal/mol)

conformer: shape, ΔE (kcal/mol)
1: C1-C2-C3-C4 151°; C3-C4-N5-O6 -42°; C1-C2-C8-C9 -41°; C10-C11-N12-H21 -26°, 0.00
2: C1-C2-C3-C4 -63°; C3-C4-N5-O6 -42°; C1-C2-C8-C9 -33°; C10-C11-N12-H21 158°, 0.65
3: C1-C2-C3-C4 -84°; C3-C4-N5-O6 158°; C1-C2-C8-C9 24°; C10-C11-N12-H21 156°, 1.93
4: C1-C2-C3-C4 80°; C3-C4-N5-O6 24°; C1-C2-C8-C9 -24°; C10-C11-N12-H21 158°, 2.07